**Electron affinities of radicals, computed (gas phase, 298.15 K, machine-learned potential, ±0.03 eV)**

radical: anion | electron affinity (eV)
O=C(O)[CH]NC(=O)Cc1ccccc1: O=C(O)[CH-]NC(=O)Cc1ccccc1 | 1.805
O=C(O)CNC(=O)[CH]c1ccccc1: O=C(O)CNC(=O)[CH-]c1ccccc1 | 2.663
[C]#CC1CCCC1Br: [C-]#CC1CCCC1Br | 3.281
O=C(O)C[N]C(=O)Cc1ccccc1: O=C(O)C[N-]C(=O)Cc1ccccc1 | 3.836
[O]C(=O)CNC(=O)Cc1ccccc1: O=C([O-])CNC(=O)Cc1ccccc1 | 4.035